Reaction enthalpies from bond strengths, computed (isolated molecules, 298.15 K, bond dissociation enthalpies in kJ/mol, ±2 kJ/mol)

CP(C)C(Cl)CN + S → NCC(S)Cl + CPC
Broken: C-P in CP(C)C(Cl)CN 297.4, S-H in S 380.5
Formed: C-S in NCC(S)Cl 303.0, P-H in CPC 335.3
ΔH = 677.9 - 638.3 = 39.6 kJ/mol

COc1ccc(S(C)(=O)=O)nc1 + ClCl → Cl + CS(=O)(=O)c1ccc(OCCl)cn1
Broken: H-C in COc1ccc(S(C)(=O)=O)nc1 413.5, Cl-Cl in ClCl 242.0
Formed: H-Cl in Cl 431.1, C-Cl in CS(=O)(=O)c1ccc(OCCl)cn1 346.3
ΔH = 655.5 - 777.4 = -121.9 kJ/mol

CCOC(=O)C(O)C(N)=O + C → CO + CCOC(=O)CC(N)=O
Broken: O-C in CCOC(=O)C(O)C(N)=O 365.6, C-H in C 438.0
Formed: O-C in CO 384.1, C-H in CCOC(=O)CC(N)=O 388.7
ΔH = 803.6 - 772.8 = 30.8 kJ/mol